## Isomers, calculated (gas phase, 298.15 K)

### C18H28ClN3OS (±4 kJ/mol)

isomer: ΔH relative to the lowest isomer listed (kJ/mol)
O=C([C@H]1CCS[C@H]1Cl)N(/C=C\C1CCCC1)[C@]12CNC[C@H]1CCN2: 0
C=C(Cl)N1CC[C@H]2[C@@H](COc3ncc[nH]3)CCSC[C@]21C(C)(C)C: 43
CC(C)(C)[C@]1(Cl)CSCC[C@H](Cc2nccnn2)[C@H]2OCCC[C@@H]21: 108

### C13H14NP (±1 kJ/mol)

CP(C)[C@@H]1[C@H]2[C@H](c3ccc(C#N)cc3)[C@H]21: 0
CP(C)[C@H]1[C@H]2[C@@H](c3ccc(C#N)cc3)[C@H]21: 16